## Calculated bonds broken and formed (gas phase, 298.15 K, bond dissociation enthalpies in kJ/mol, from a machine-learned potential, ±1.9 kJ/mol)

NCCNc1cccc(C(F)(F)F)c1 + Cl -> NCC(Cl)Nc1cccc(C(F)(F)F)c1 + [H][H]; broken C-H in NCCNc1cccc(C(F)(F)F)c1 378, Cl-H in Cl 431; formed C-Cl in NCC(Cl)Nc1cccc(C(F)(F)F)c1 325, H-H in [H][H] 435; ΔH 809 - 760 = 49 kJ/mol

Nc1cc(N)sn1 + C -> CN + Nc1ccns1; broken N-C in Nc1cc(N)sn1 440, C-H in C 438; formed N-C in CN 352, C-H in Nc1ccns1 459; ΔH 878 - 811 = 67 kJ/mol

SC[SiH2]Br + [H][H] -> S + C[SiH2]Br; broken S-C in SC[SiH2]Br 304, H-H in [H][H] 435; formed S-H in S 380, C-H in C[SiH2]Br 426; ΔH 739 - 806 = -67 kJ/mol